# Calculated effects of one substituent (gas phase, 298.15 K, from a machine-learned potential, ±0.02 eV)

## Bond dissociation enthalpy

substituent: molecule; product; bond dissociation enthalpy (eV)
2-thienyl: c1csc(CCc2ccncc2)c1; [CH](Cc1ccncc1)c1cccs1 + [H]; 3.760
4-methoxyphenyl: COc1ccc(CCc2ccncc2)cc1; COc1ccc([CH]Cc2ccncc2)cc1 + [H]; 3.849
carboxy: O=C(O)CCc1ccncc1; O=C(O)[CH]Cc1ccncc1 + [H]; 4.097
hydroxy: OCCc1ccncc1; O[CH]Cc1ccncc1 + [H]; 4.156
oxiranyl: c1cc(CCC2CO2)ccn1; [CH](Cc1ccncc1)C1CO1 + [H]; 4.253
chloromethyl: ClCCCc1ccncc1; ClC[CH]Cc1ccncc1 + [H]; 4.282
hydroxymethyl: OCCCc1ccncc1; OC[CH]Cc1ccncc1 + [H]; 4.349
H: CCc1ccncc1; [CH2]Cc1ccncc1 + [H]; 4.420

chloro: S=C(S)CCl; S=C(S)[CH]Cl + [H]; 3.524
methoxycarbonyl: COC(=O)CC(=S)S; COC(=O)[CH]C(=S)S + [H]; 3.599
benzyl: S=C(S)CCc1ccccc1; S=C(S)[CH]Cc1ccccc1 + [H]; 3.665
nitro: O=[N+]([O-])CC(=S)S; O=[N+]([O-])[CH]C(=S)S + [H]; 3.694
H: CC(=S)S; [CH2]C(=S)S + [H]; 3.815
difluoromethyl: FC(F)CC(=S)S; FC(F)[CH]C(=S)S + [H]; 3.864

## Hydrogenation of the C=O bond with [H][H]

substituent: molecule; product; reaction enthalpy (eV)
fluoro: C=CC(O)CC(=O)CF; C=CC(O)CC(O)CF; -0.787
phenoxy: C=CC(O)CC(=O)COc1ccccc1; C=CC(O)CC(O)COc1ccccc1; -0.776
bromo: C=CC(O)CC(=O)CBr; C=CC(O)CC(O)CBr; -0.702
H: C=CC(O)CC(C)=O; C=CC(O)CC(C)O; -0.591
2-hydroxyethyl: C=CC(O)CC(=O)CCCO; C=CC(O)CC(O)CCCO; -0.537
benzyl: C=CC(O)CC(=O)CCc1ccccc1; C=CC(O)CC(O)CCc1ccccc1; -0.519
trimethylsilyl: C=CC(O)CC(=O)C[Si](C)(C)C; C=CC(O)CC(O)C[Si](C)(C)C; -0.456